Bonds broken and formed (computed, gas phase, 298.15 K, bond dissociation enthalpies in kJ/mol, ±2 kJ/mol)

C=CCC1=NCCO1 + water (O) → OCC1=NCCO1 + ethylene (C=C); broken C-C in C=CCC1=NCCO1 386, O-H in water (O) 496; formed C-O in OCC1=NCCO1 363, C-H in ethylene (C=C) 462; ΔH 882 - 825 = 57 kJ/mol

O=C(CCC(=O)B(O)O)Oc1ccccc1 + ammonia (N) → aniline (Nc1ccccc1) + O=C(O)CCC(=O)B(O)O; broken C-O in O=C(CCC(=O)B(O)O)Oc1ccccc1 414, N-H in ammonia (N) 449; formed C-N in aniline (Nc1ccccc1) 435, O-H in O=C(O)CCC(=O)B(O)O 455; ΔH 863 - 890 = -27 kJ/mol